Conformers, calculated (gas phase, atoms numbered as in the SMILES, hydrogens last, ±0.1 kcal/mol)

FC(F)OC[C@@H]1CCC[C@H](F)C1:

conformer,shape,relative energy (kcal/mol)
1,F1-C2-O4-C5 58°; C2-O4-C5-C6 176°; O4-C5-C6-C7 -63°; C5 on C6 equatorial; F11 on C10 equatorial,0.00
2,F1-C2-O4-C5 57°; C2-O4-C5-C6 -103°; O4-C5-C6-C7 -59°; C5 on C6 equatorial; F11 on C10 equatorial,0.56
3,F1-C2-O4-C5 -69°; C2-O4-C5-C6 -171°; O4-C5-C6-C7 -174°; C5 on C6 equatorial; F11 on C10 equatorial,1.61
4,F1-C2-O4-C5 -174°; C2-O4-C5-C6 172°; O4-C5-C6-C7 62°; C5 on C6 equatorial; F11 on C10 equatorial,1.72
5,F1-C2-O4-C5 -76°; C2-O4-C5-C6 89°; O4-C5-C6-C7 178°; C5 on C6 equatorial; F11 on C10 equatorial,2.34

F[C@@H]1CCC[C@@H](Cc2cncc3nnncc23)[C@@H]1Br:

conformer,shape,relative energy (kcal/mol)
1,C5-C6-C7-C8 -66°; C6-C7-C8-C9 104°; F1 on C2 equatorial; C7 on C6 axial; Br19 on C18 axial,0.00
2,C5-C6-C7-C8 -67°; C6-C7-C8-C9 -74°; F1 on C2 equatorial; C7 on C6 axial; Br19 on C18 axial,0.77
3,C5-C6-C7-C8 -176°; C6-C7-C8-C9 66°; F1 on C2 equatorial; C7 on C6 axial; Br19 on C18 axial,1.32
4,C5-C6-C7-C8 -66°; C6-C7-C8-C9 -77°,3.37
5,C5-C6-C7-C8 66°; C6-C7-C8-C9 92°; F1 on C2 equatorial; C7 on C6 axial; Br19 on C18 axial,3.58